Tautomers (calculated, isolated molecules, 298.15 K, from a machine-learned potential, ±0.6 kcal/mol):

| tautomer A | tautomer B | ΔH (A to B) (kcal/mol) | ΔG (A to B) (kcal/mol) | B at equilibrium (%) |
| --- | --- | --- | --- | --- |
| C=C(O)c1cc(F)cc(Br)c1 | CC(=O)c1cc(F)cc(Br)c1 | -11.7 | -12.1 | >99 |
| C=C(O)c1cc(F)cc(C2CC2)c1 | CC(=O)c1cc(F)cc(C2CC2)c1 | -12.2 | -12.6 | >99 |
| C=C(O)c1cc(N)cc(C(=N)O)c1 | CC(=O)c1cc(N)cc(C(N)=O)c1 | -24.0 | -24.7 | >99 |
| CC(=O)c1cc(N)cc(C(=N)O)c1 | CC(=O)c1cc(N)cc(C(N)=O)c1 | -11.7 | -12.1 | >99 |
| C=C(O)c1cc(N)cc(C(N)=O)c1 | CC(=O)c1cc(N)cc(C(N)=O)c1 | -12.3 | -12.7 | >99 |